Computed effects of one substituent (gas phase, 298.15 K, ±2 kJ/mol)

**Bond dissociation enthalpy**

{"substituent": "vinyl", "molecule": "C#Cc1cocc1C=C", "product": "C#Cc1[c]occ1C=C + [H]", "bond_dissociation_enthalpy_kj_per_mol": 504.6}
{"substituent": "ethynyl", "molecule": "C#Cc1cocc1C#C", "product": "C#Cc1[c]occ1C#C + [H]", "bond_dissociation_enthalpy_kj_per_mol": 505.9}
{"substituent": "acetyl", "molecule": "C#Cc1cocc1C(C)=O", "product": "C#Cc1[c]occ1C(C)=O + [H]", "bond_dissociation_enthalpy_kj_per_mol": 505.9}
{"substituent": "carboxy", "molecule": "C#Cc1cocc1C(=O)O", "product": "C#Cc1[c]occ1C(=O)O + [H]", "bond_dissociation_enthalpy_kj_per_mol": 508.3}
{"substituent": "cyano", "molecule": "C#Cc1cocc1C#N", "product": "C#Cc1[c]occ1C#N + [H]", "bond_dissociation_enthalpy_kj_per_mol": 509.2}

{"substituent": "methoxy", "molecule": "COCS(=O)(=O)NCCl", "product": "COC[S](=O)=O + [NH]CCl", "bond_dissociation_enthalpy_kj_per_mol": 299.6}
{"substituent": "acetamido", "molecule": "CC(=O)NCS(=O)(=O)NCCl", "product": "CC(=O)NC[S](=O)=O + [NH]CCl", "bond_dissociation_enthalpy_kj_per_mol": 303.4}
{"substituent": "methyl", "molecule": "CCS(=O)(=O)NCCl", "product": "CC[S](=O)=O + [NH]CCl", "bond_dissociation_enthalpy_kj_per_mol": 315.3}
{"substituent": "acetyl", "molecule": "CC(=O)CS(=O)(=O)NCCl", "product": "CC(=O)C[S](=O)=O + [NH]CCl", "bond_dissociation_enthalpy_kj_per_mol": 322.4}
{"substituent": "bromo", "molecule": "O=S(=O)(CBr)NCCl", "product": "O=[S](=O)CBr + [NH]CCl", "bond_dissociation_enthalpy_kj_per_mol": 323.0}

**Proton affinity**

{"substituent": "nitro", "molecule": "CP(C)CC(N)(O)[N+](=O)[O-]", "product": "CP(C)CC([NH3+])(O)[N+](=O)[O-]", "proton_affinity_kj_per_mol": 869.1}
{"substituent": "4-cyanophenyl", "molecule": "CP(C)CC(N)(O)c1ccc(C#N)cc1", "product": "CP(C)CC([NH3+])(O)c1ccc(C#N)cc1", "proton_affinity_kj_per_mol": 903.7}
{"substituent": "hydroxy", "molecule": "CP(C)CC(N)(O)O", "product": "CP(C)CC([NH3+])(O)O", "proton_affinity_kj_per_mol": 918.9}
{"substituent": "isopropenyl", "molecule": "C=C(C)C(N)(O)CP(C)C", "product": "C=C(C)C([NH3+])(O)CP(C)C", "proton_affinity_kj_per_mol": 933.9}
{"substituent": "2-furyl", "molecule": "CP(C)CC(N)(O)c1ccco1", "product": "CP(C)CC([NH3+])(O)c1ccco1", "proton_affinity_kj_per_mol": 938.9}